Calculated conformers (isolated molecules, atoms numbered as in the SMILES, hydrogens last, from a machine-learned potential, ±0.004 eV)

C#CC[C@H]1C(=O)N[C@H]1C(N)=O

| conformer | shape | energy above the lowest (eV) |
| --- | --- | --- |
| 1 | C2-C3-C4-C5 -180°; N7-C8-C9-N10 176°; C8-C9-N10-H18 -22° | 0.000 |
| 2 | C2-C3-C4-C5 -41°; N7-C8-C9-N10 -9°; C8-C9-N10-H18 169° | 0.037 |
| 3 | C2-C3-C4-C5 76°; N7-C8-C9-N10 4°; C8-C9-N10-H18 176° | 0.064 |
| 4 | C2-C3-C4-C5 -179°; N7-C8-C9-N10 19°; C8-C9-N10-H18 -177° | 0.077 |

C#CCC(=O)Nc1cccc(C#N)c1

| conformer | shape | energy above the lowest (eV) |
| --- | --- | --- |
| 1 | C2-C3-C4-O5 -180°; C3-C4-N6-C7 180°; C4-N6-C7-C8 1° | 0.000 |
| 2 | C2-C3-C4-O5 180°; C3-C4-N6-C7 179°; C4-N6-C7-C8 -179° | 0.013 |
| 3 | C2-C3-C4-O5 0°; C3-C4-N6-C7 -179°; C4-N6-C7-C8 180° | 0.206 |